**Bonds broken and formed, calculated (gas phase, 298.15 K, bond dissociation enthalpies in kJ/mol, from a machine-learned potential, ±3 kJ/mol)**

CCSSCc1ccc(C(F)(F)F)cc1 + Cl -> FC(F)(F)c1ccc(CSSCCl)cc1 + C; broken C-C in CCSSCc1ccc(C(F)(F)F)cc1 358, Cl-H in Cl 431; formed C-Cl in FC(F)(F)c1ccc(CSSCCl)cc1 324, C-H in C 438; ΔH 789 - 762 = 27 kJ/mol